## Computed reaction enthalpies from bond strengths (isolated molecules, 298.15 K, bond dissociation enthalpies in kJ/mol, ±2 kJ/mol)

CC(C)c1cncnn1 + [H][H] → C + CCc1cncnn1: ΔH -46.8 kJ/mol
  broken: C-C in CC(C)c1cncnn1 323.6, H-H in [H][H] 435.4
  formed: C-H in C 438.0, C-H in CCc1cncnn1 367.8

CC(C)c1cnn(C)n1 + CCl → C + CC(CCl)c1cnn(C)n1: ΔH -19.7 kJ/mol
  broken: H-C in CC(C)c1cnn(C)n1 426.3, C-Cl in CCl 349.7
  formed: H-C in C 438.0, C-Cl in CC(CCl)c1cnn(C)n1 357.7

CC(C)c1cnnnc1 + CCl → C + CC(C)(Cl)c1cnnnc1: ΔH -23.2 kJ/mol
  broken: H-C in CC(C)c1cnnnc1 358.7, C-Cl in CCl 349.7
  formed: H-C in C 438.0, C-Cl in CC(C)(Cl)c1cnnnc1 293.6

CC(C)c1cnoc1 + Cl → CC(C)c1cnoc1Cl + [H][H]: ΔH 72.2 kJ/mol
  broken: C-H in CC(C)c1cnoc1 496.6, Cl-H in Cl 431.1
  formed: C-Cl in CC(C)c1cnoc1Cl 420.1, H-H in [H][H] 435.4

CC(C)c1csnn1 + ClCl → Cl + CC(CCl)c1csnn1: ΔH -119.8 kJ/mol
  broken: H-C in CC(C)c1csnn1 429.5, Cl-Cl in ClCl 242.0
  formed: H-Cl in Cl 431.1, C-Cl in CC(CCl)c1csnn1 360.2

CC(C)c1ncn[nH]1 + S → CC(C)c1nc(S)n[nH]1 + [H][H]: ΔH 48.8 kJ/mol
  broken: C-H in CC(C)c1ncn[nH]1 495.2, S-H in S 380.5
  formed: C-S in CC(C)c1nc(S)n[nH]1 391.5, H-H in [H][H] 435.4